Computed isomers of C10H18N2O (isolated molecules, 298.15 K, from a machine-learned potential, ±1 kJ/mol):

{"isomer": "O=CNC[C@H]1CC[C@H]2CCNC[C@H]21", "delta_h_relative_to_the_lowest_isomer_listed_kj_per_mol": 0}
{"isomer": "O=CNC[C@H]1CC[C@H]2CCNC[C@@H]21", "delta_h_relative_to_the_lowest_isomer_listed_kj_per_mol": 4}
{"isomer": "O=CNC[C@H]1CC[C@@H]2CCNC[C@@H]21", "delta_h_relative_to_the_lowest_isomer_listed_kj_per_mol": 6}
{"isomer": "O=CNC[C@H]1CC[C@@H]2CCNC[C@H]21", "delta_h_relative_to_the_lowest_isomer_listed_kj_per_mol": 11}